Conformers (computed, gas phase, atoms numbered as in the SMILES, hydrogens last, from a machine-learned potential, ±0.004 eV):

**COc1ccc(C(=O)COC(F)(F)F)cc1**

conformer: shape, relative energy (eV)
1: C1-O2-C3-C4 1°; C5-C6-C7-O8 -167°; C6-C7-C9-O10 44°; C7-C9-O10-C11 79°; C9-O10-C11-F12 63°, 0.000
2: C1-O2-C3-C4 -180°; C5-C6-C7-O8 -10°; C6-C7-C9-O10 -57°; C7-C9-O10-C11 169°; C9-O10-C11-F12 57°, 0.001
3: C1-O2-C3-C4 -2°; C5-C6-C7-O8 -11°; C6-C7-C9-O10 -55°; C7-C9-O10-C11 168°; C9-O10-C11-F12 178°, 0.005
4: C1-O2-C3-C4 -180°; C5-C6-C7-O8 180°; C6-C7-C9-O10 180°; C7-C9-O10-C11 180°; C9-O10-C11-F12 60°, 0.016
5: C1-O2-C3-C4 -180°; C5-C6-C7-O8 0°; C6-C7-C9-O10 -180°; C7-C9-O10-C11 -180°; C9-O10-C11-F12 60°, 0.018

**COC(=O)C/N=C/c1ccc([N+](=O)[O-])cc1**

1: C1-O2-C3-O4 1°; O2-C3-C5-N6 -148°; C3-C5-N6-C7 -86°; N6-C7-C8-C9 180°; C10-C11-N12-O13 3°, 0.000
2: C1-O2-C3-O4 1°; O2-C3-C5-N6 -153°; C3-C5-N6-C7 -106°; N6-C7-C8-C9 -4°; C10-C11-N12-O13 180°, 0.001
3: C1-O2-C3-O4 -2°; O2-C3-C5-N6 155°; C3-C5-N6-C7 76°; N6-C7-C8-C9 -2°; C10-C11-N12-O13 179°, 0.003
4: C1-O2-C3-O4 -1°; O2-C3-C5-N6 -48°; C3-C5-N6-C7 115°; N6-C7-C8-C9 -179°; C10-C11-N12-O13 178°, 0.018

**COCc1ccc(SC)s1**

1: C1-O2-C3-C4 66°; O2-C3-C4-C5 -123°; C6-C7-S8-C9 -105°, 0.000
2: C1-O2-C3-C4 66°; O2-C3-C4-C5 -130°; C6-C7-S8-C9 -108°, 0.001
3: C1-O2-C3-C4 -65°; O2-C3-C4-C5 121°; C6-C7-S8-C9 -104°, 0.003
4: C1-O2-C3-C4 67°; O2-C3-C4-C5 53°; C6-C7-S8-C9 -102°, 0.034

**c1ccc(-c2cc(C3CC3)no2)cc1**

1: C3-C4-C5-C6 1°; C6-C7-C8-C9 -35°, 0.000
2: C3-C4-C5-C6 -178°; C6-C7-C8-C9 159°, 0.011